## Bonds broken and formed (calculated, gas phase, 298.15 K, bond dissociation enthalpies in kcal/mol, ±0.5 kcal/mol)

CNc1cnc(C)[nH]1 + hydrogen chloride, Cl -> Cc1ncc(Cl)[nH]1 + methylamine, CN
Broken: C-N in CNc1cnc(C)[nH]1 104.7, Cl-H in hydrogen chloride, Cl 103.0
Formed: C-Cl in Cc1ncc(Cl)[nH]1 101.0, N-H in methylamine, CN 99.5
ΔH = 207.7 - 200.5 = 7.2 kcal/mol